## Tautomeric equilibria (computed, gas phase, 298.15 K, ±0.4 to 1 kcal/mol)

tautomer A: tautomer B | ΔH (A to B) (kcal/mol) | ΔG (A to B) (kcal/mol) | B at equilibrium (%)
- C=Cc1ccc2c(NC(C)=O)c[nH]c2c1: C=Cc1ccc2c(NC(=C)O)c[nH]c2c1 | 25.9 | 26.3 | <1
- C=Cc1ccc2c(NC(C)=O)c[nH]c2c1: C=Cc1ccc2c(N=C(C)O)c[nH]c2c1 | 11.4 | 12.0 | <1
- C#Cc1cccc2c1NC(NS(=O)(=O)c1cc(OC)n[nH]1)CC2: C#Cc1cccc2c1NC(NS(=O)(=O)c1cc(OC)[nH]n1)CC2 | 2.3 | 1.9 | 4
- O=C(CNS(=O)(=O)c1n[nH]nc1[N+](=O)[O-])C1CNCS1: O=C(CNS(=O)(=O)C1=NN=NC1[N+](=O)[O-])C1CNCS1 | 29.7 | 28.3 | <1
- O=C(CNS(=O)(=O)c1n[nH]nc1[N+](=O)[O-])C1CNCS1: O=[N+]([O-])c1[nH]nnc1S(=O)(=O)NC=C(O)C1CNCS1 | 13.1 | 12.5 | <1
- O=C(CNS(=O)(=O)c1n[nH]nc1[N+](=O)[O-])C1CNCS1: O=[N+]([O-])c1n[nH]nc1S(=O)(=O)NC=C(O)C1CNCS1 | 9.8 | 8.9 | <1
- O=C(CNS(=O)(=O)c1n[nH]nc1[N+](=O)[O-])C1CNCS1: O=C(CNS(=O)(=O)c1[nH]nnc1[N+](=O)[O-])C1CNCS1 | 3.5 | 2.6 | 1
- CC(C)c1cc(C(N)=O)ccn1: CC(C)=C1C=C(C(N)=O)C=CN1 | 21.1 | 20.1 | <1
- CC(C)c1cc(C(N)=O)ccn1: C=C(C)C1=CC(C(=N)O)C=CN1 | 39.5 | 39.6 | <1
- CC(C)c1cc(C(N)=O)ccn1: C=C(C)C1=CC(=C(N)O)C=CN1 | 43.0 | 42.9 | <1
- CC(C)c1cc(C(N)=O)ccn1: CC(C)=C1C=C(C(=N)O)C=CN1 | 31.7 | 30.9 | <1
- CNC=Cc1nc(O)[nH]c1C: CN=CCc1[nH]c(O)nc1C | 0.8 | 0.6 | 26
- CNC=Cc1nc(O)[nH]c1C: CN=CCc1[nH]c(=O)[nH]c1C | -7.8 | -8.1 | >99
- CNC=Cc1nc(O)[nH]c1C: CN=CCc1nc(O)[nH]c1C | 1.4 | 1.2 | 12
- CNC=Cc1nc(O)[nH]c1C: CNC=Cc1[nH]c(=O)[nH]c1C | -7.3 | -7.7 | >99
- C=C(C)C=CCC=O: CC(C)=CC=CC=O | -6.3 | -6.4 | >99
- C=C(C)C=CCC=O: C=C(C)C=CC=CO | 2.9 | 3.5 | <1